**Calculated enthalpies of isomers (isolated molecules, 298.15 K, ±0.3 kcal/mol)**

C8H13NO2:

{"isomer": "CC(C)[C@H]1C[C@H]1/C=C\\[N+](=O)[O-]", "enthalpy_above_the_lowest_of_these_kcal_per_mol": 2.5}
{"isomer": "CC(C)[C@H]1C[C@@H]1/C=C\\[N+](=O)[O-]", "enthalpy_above_the_lowest_of_these_kcal_per_mol": 1.0}
{"isomer": "CC(C)[C@H]1C[C@@H]1/C=C/[N+](=O)[O-]", "enthalpy_above_the_lowest_of_these_kcal_per_mol": 0.8}
{"isomer": "CC(C)[C@H]1C[C@H]1/C=C/[N+](=O)[O-]", "enthalpy_above_the_lowest_of_these_kcal_per_mol": 0.0}

C13H9F2NO:

{"isomer": "C=C/C=C(\\C(=O)c1ccc(C#N)cc1)C(F)F", "enthalpy_above_the_lowest_of_these_kcal_per_mol": 0.1}
{"isomer": "C=C/C=C(/C(=O)c1ccc(C#N)cc1)C(F)F", "enthalpy_above_the_lowest_of_these_kcal_per_mol": 0.0}

C15H17NO3S2:

{"isomer": "CS[C@]1(S(C)(=O)=O)C[C@H]1/C=C(\\C)C#Cc1ccncc1O", "enthalpy_above_the_lowest_of_these_kcal_per_mol": 4.5}
{"isomer": "CS[C@]1(S(C)(=O)=O)C[C@@H]1/C=C(\\C)C#Cc1ccncc1O", "enthalpy_above_the_lowest_of_these_kcal_per_mol": 2.7}
{"isomer": "CS[C@]1(S(C)(=O)=O)C[C@H]1/C=C(/C)C#Cc1ccncc1O", "enthalpy_above_the_lowest_of_these_kcal_per_mol": 1.5}
{"isomer": "CS[C@]1(S(C)(=O)=O)C[C@@H]1/C=C(/C)C#Cc1ccncc1O", "enthalpy_above_the_lowest_of_these_kcal_per_mol": 0.0}

C20H31NS:

{"isomer": "CC(C)c1csc(/C=C\\[C@@]23CCCCC[C@@H]2CCCCC3)n1", "enthalpy_above_the_lowest_of_these_kcal_per_mol": 5.8}
{"isomer": "CC(C)c1csc(/C=C\\[C@@]23CCCCC[C@H]2CCCCC3)n1", "enthalpy_above_the_lowest_of_these_kcal_per_mol": 4.1}
{"isomer": "CC(C)c1csc(/C=C/[C@@]23CCCCC[C@H]2CCCCC3)n1", "enthalpy_above_the_lowest_of_these_kcal_per_mol": 2.5}
{"isomer": "CC(C)c1csc(/C=C/[C@@]23CCCCC[C@@H]2CCCCC3)n1", "enthalpy_above_the_lowest_of_these_kcal_per_mol": 0.0}

C21H30N2S:

{"isomer": "C(=N/[C@H]1CS[C@@H]2[C@H](Cc3ccccc3)CCN[C@@H]21)/C1CCCCC1", "enthalpy_above_the_lowest_of_these_kcal_per_mol": 7.8}
{"isomer": "C(=N/[C@H]1CS[C@@H]2[C@@H](Cc3ccccc3)CCN[C@H]21)/C1CCCCC1", "enthalpy_above_the_lowest_of_these_kcal_per_mol": 5.9}
{"isomer": "C(=N/[C@H]1CS[C@H]2[C@H](Cc3ccccc3)CCN[C@@H]21)/C1CCCCC1", "enthalpy_above_the_lowest_of_these_kcal_per_mol": 4.0}
{"isomer": "C(=N\\[C@H]1CS[C@H]2[C@H](Cc3ccccc3)CCN[C@H]21)/C1CCCCC1", "enthalpy_above_the_lowest_of_these_kcal_per_mol": 0.0}

C16H24NOPS:

{"isomer": "CP(C)[C@H]1c2ccccc2S[C@H]1N[C@H]1CCCCCO1", "enthalpy_above_the_lowest_of_these_kcal_per_mol": 2.2}
{"isomer": "CP(C)[C@H]1c2ccccc2S[C@@H]1N[C@H]1CCCCCO1", "enthalpy_above_the_lowest_of_these_kcal_per_mol": 1.9}
{"isomer": "CP(C)[C@H]1c2ccccc2S[C@H]1N[C@@H]1CCCCCO1", "enthalpy_above_the_lowest_of_these_kcal_per_mol": 1.5}
{"isomer": "CP(C)[C@H]1c2ccccc2S[C@@H]1N[C@@H]1CCCCCO1", "enthalpy_above_the_lowest_of_these_kcal_per_mol": 0.0}

C5H6F4O:

{"isomer": "F[C@H]1CCO[C@H]1C(F)(F)F", "enthalpy_above_the_lowest_of_these_kcal_per_mol": 2.5}
{"isomer": "F[C@H]1CCO[C@@H]1C(F)(F)F", "enthalpy_above_the_lowest_of_these_kcal_per_mol": 0.0}

C14H16NPS:

{"isomer": "C=C[C@H](S/C=C\\P(C)C)c1ccc(C#N)cc1", "enthalpy_above_the_lowest_of_these_kcal_per_mol": 0.7}
{"isomer": "C=C[C@H](S/C=C/P(C)C)c1ccc(C#N)cc1", "enthalpy_above_the_lowest_of_these_kcal_per_mol": 0.0}